Vibrations of CC(=O)[C@H](O)CC(=O)C[SiH3], C6H12O3Si (calculated, gas phase, harmonic)

Harmonic vibrations (cm^-1): 39, 54, 101, 117, 135, 139, 173, 214, 232, 327, 378, 414, 441, 505, 520, 539, 566, 595, 627, 701, 754, 770, 849, 903, 929, 939, 958, 974, 986, 1019, 1043, 1087, 1128, 1169, 1204, 1232, 1247, 1270, 1344, 1384, 1394, 1448, 1450, 1470, 1481, 1492, 1754, 1772, 2250, 2277, 2288, 2980, 3047, 3050, 3060, 3113, 3121, 3128, 3164, 3664
Zero-point energy: 107.8 kcal/mol
Entropy at 298.15 K (vibrations below 60 cm^-1 counted as 60): 453.4 J/(mol K)
Rotational constants (GHz): 2.020, 0.716, 0.638